# Computed proton affinities (gas phase, 298.15 K, machine-learned potential, ±0.5 kcal/mol)

## CC(CO)CO

{"ion_formed": "CC(CO)C[OH2+]", "atom": "O", "proton_affinity_kcal_per_mol": 205.7}

## O=C1CCC1C1CO1

{"ion_formed": "O=C1CCC1C1C[OH+]1", "atom": "O", "proton_affinity_kcal_per_mol": 199.7}
{"ion_formed": "[OH+]=C1CCC1C1CO1", "atom": "O", "proton_affinity_kcal_per_mol": 199.7}

## COCCOP(C)(=O)OC

{"ion_formed": "COCCOP(C)(=[OH+])OC", "atom": "O", "proton_affinity_kcal_per_mol": 225.4}
{"ion_formed": "COCC[OH+]P(C)(=O)OC", "atom": "O", "proton_affinity_kcal_per_mol": 193.7}

## NC=Cc1ccncc1

{"ion_formed": "NC=Cc1cc[nH+]cc1", "atom": "N", "proton_affinity_kcal_per_mol": 238.4}
{"ion_formed": "[NH3+]C=Cc1ccncc1", "atom": "N", "proton_affinity_kcal_per_mol": 204.9}